Computed conformers (isolated molecules, atoms numbered as in the SMILES, hydrogens last, ±0.004 eV):

**NC[C@@H](CCl)CCC(=O)O**

conformer: shape, energy above the lowest (eV)
1: H11-N1-C2-C3 82°; N1-C2-C3-C4 173°; C2-C3-C4-Cl5 -180°; C2-C3-C6-C7 -69°; C3-C6-C7-C8 79°; hydrogen bond N1-H···O9 2.19 Å, 0.000
2: H11-N1-C2-C3 80°; N1-C2-C3-C4 -61°; C2-C3-C4-Cl5 -57°; C2-C3-C6-C7 58°; C3-C6-C7-C8 170°, 0.013
3: H11-N1-C2-C3 -63°; N1-C2-C3-C4 -63°; C2-C3-C4-Cl5 -168°; C2-C3-C6-C7 63°; C3-C6-C7-C8 -86°; hydrogen bond N1-H···O9 2.20 Å, 0.013
4: H11-N1-C2-C3 -79°; N1-C2-C3-C4 148°; C2-C3-C4-Cl5 -175°; C2-C3-C6-C7 56°; C3-C6-C7-C8 67°; hydrogen bond O10-H···N1 1.82 Å, 0.043
5: H11-N1-C2-C3 -52°; N1-C2-C3-C4 -59°; C2-C3-C4-Cl5 -57°; C2-C3-C6-C7 61°; C3-C6-C7-C8 175°, 0.051

**C=C[C@@H](C#CC)OC/C=C\C(F)(F)F**

1: C1-C2-C3-C4 5°; C2-C3-O7-C8 170°; C3-O7-C8-C9 -179°; O7-C8-C9-C10 150°; C9-C10-C11-F12 164°, 0.000
2: C1-C2-C3-C4 5°; C2-C3-O7-C8 171°; C3-O7-C8-C9 -178°; O7-C8-C9-C10 -158°; C9-C10-C11-F12 -35°, 0.003
3: C1-C2-C3-C4 -1°; C2-C3-O7-C8 -73°; C3-O7-C8-C9 -98°; O7-C8-C9-C10 151°; C9-C10-C11-F12 30°, 0.012
4: C1-C2-C3-C4 124°; C2-C3-O7-C8 77°; C3-O7-C8-C9 77°; O7-C8-C9-C10 -141°; C9-C10-C11-F12 71°, 0.026
5: C1-C2-C3-C4 -134°; C2-C3-O7-C8 -80°; C3-O7-C8-C9 -97°; O7-C8-C9-C10 157°; C9-C10-C11-F12 20°, 0.052

**CC(C)(C)[N@@]1C[C@@H]1c1ccc([N+](=O)[O-])cc1**

1: C1-C2-N5-C6 -29°; C6-C7-C8-C9 -50°; C10-C11-N12-O13 178°, 0.000
2: C1-C2-N5-C6 -162°; C6-C7-C8-C9 -52°; C10-C11-N12-O13 -179°, 0.001

**Nc1ccc(C(O)(O)CS)cc1**

1: H13-N1-C2-C3 -26°; C4-C5-C6-O7 26°; C5-C6-O7-H17 -166°; C5-C6-O8-H18 -63°; C5-C6-C9-S10 173°, 0.000
2: H13-N1-C2-C3 157°; C4-C5-C6-O7 -24°; C5-C6-O7-H17 171°; C5-C6-O8-H18 65°; C5-C6-C9-S10 -172°, 0.082
3: H13-N1-C2-C3 -27°; C4-C5-C6-O7 29°; C5-C6-O7-H17 176°; C5-C6-O8-H18 164°; C5-C6-C9-S10 -178°, 0.149
4: H13-N1-C2-C3 -156°; C4-C5-C6-O7 -13°; C5-C6-O7-H17 -170°; C5-C6-O8-H18 48°; C5-C6-C9-S10 -60°, 0.154

**CN(C)[C@@H](O)/C=C\CCl**

1: C1-N2-C4-O5 163°; N2-C4-O5-H17 -45°; N2-C4-C6-C7 100°; C6-C7-C8-Cl9 -117°, 0.000
2: C1-N2-C4-O5 -63°; N2-C4-O5-H17 72°; N2-C4-C6-C7 -139°; C6-C7-C8-Cl9 85°, 0.001
3: C1-N2-C4-O5 163°; N2-C4-O5-H17 -46°; N2-C4-C6-C7 97°; C6-C7-C8-Cl9 118°, 0.020
4: C1-N2-C4-O5 -63°; N2-C4-O5-H17 75°; N2-C4-C6-C7 37°; C6-C7-C8-Cl9 -118°, 0.035
5: C1-N2-C4-O5 62°; N2-C4-O5-H17 53°; N2-C4-C6-C7 125°; C6-C7-C8-Cl9 -102°, 0.039

**C=C(C)c1ccc(-c2ccc(C(F)(F)F)cc2)s1**

1: C1-C2-C4-C5 180°; C6-C7-C8-C9 26°; C10-C11-C12-F13 51°, 0.000
2: C1-C2-C4-C5 -180°; C6-C7-C8-C9 154°; C10-C11-C12-F13 -45°, 0.001
3: C1-C2-C4-C5 18°; C6-C7-C8-C9 155°; C10-C11-C12-F13 -28°, 0.047